Bond strengths of CC(CN)CC(F)(F)F (calculated, gas phase, 298.15 K, machine-learned potential, ±0.5 kcal/mol)

bond	radicals formed	bond dissociation enthalpy (kcal/mol)
C-C	methyl radical, [CH3] + NC[CH]CC(F)(F)F	89.3
C-C	C[CH]CC(F)(F)F + [CH2]N	81.2
C-N	[CH2]C(C)CC(F)(F)F + amino radical, [NH2]	86.9
C-C	C[CH]CN + [CH2]C(F)(F)F	92.1
C-C	[CH2]C(C)CN + F[C](F)F	101.6
C-F	CC(CN)C[C](F)F + fluorine atom, [F]	127.5
C-H	[CH2]C(CN)CC(F)(F)F + hydrogen atom, [H]	101.9
C-H	C[C](CN)CC(F)(F)F + hydrogen atom, [H]	97.0
C-H	CC([CH]N)CC(F)(F)F + hydrogen atom, [H]	92.7
N-H	CC(C[NH])CC(F)(F)F + hydrogen atom, [H]	99.7
C-H	CC([CH]C(F)(F)F)CN + hydrogen atom, [H]	102.1